Computed geometry (gas phase, Å, at the energy minimum):

**C=C/C=C(\Br)C(=O)c1ccc(F)cc1, C11H8BrFO**

Rotational constants (GHz): 0.945, 0.253, 0.212

22
C=C/C=C(\Br)C(=O)c1ccc(F)cc1
F 2.245 2.139 3.370
C -0.849 0.683 2.247
C -1.791 0.245 0.005
C -0.354 -1.108 -1.525
C 0.135 1.153 3.103
Br -2.870 -0.318 -2.567
H 1.847 -2.555 -2.020
O -2.939 0.373 0.377
H -0.739 -1.857 -3.527
H 0.655 1.304 -0.731
H 0.018 1.128 4.176
C -0.024 -1.860 -2.716
C 0.515 1.248 0.339
C 1.125 -2.542 -2.826
C 1.293 1.675 2.549
C -1.479 -0.404 -1.302
H 0.372 -1.129 -0.720
H -1.776 0.291 2.638
C 1.502 1.743 1.184
H 1.362 -3.099 -3.719
C -0.662 0.712 0.863
H 2.413 2.177 0.802

**C=C/C=C(/Br)C(=O)c1ccc(OC)cc1, C12H11BrO2**

Rotational constants (GHz): 0.692, 0.241, 0.212

26
C=C/C=C(/Br)C(=O)c1ccc(OC)cc1
H -3.131 -2.077 0.897
C 1.357 -0.948 0.883
H -4.277 2.144 0.268
H 3.057 -1.436 -1.125
C -2.769 -0.075 0.238
H -4.120 1.555 -1.407
H 0.261 1.404 0.023
C 2.359 0.169 0.955
H -5.621 1.270 -0.499
Br 2.096 1.387 2.378
H 4.079 1.145 0.287
O 1.742 -2.098 0.967
H -2.105 1.883 -0.383
C -0.474 0.636 0.220
C -0.070 -0.610 0.686
C -2.371 -1.333 0.709
C -1.818 0.911 -0.014
C 3.700 -0.579 -0.978
H 5.400 0.477 -1.655
C 3.407 0.309 0.133
H 4.950 -1.036 -2.618
C -4.541 1.343 -0.424
C -1.036 -1.596 0.923
O -4.100 0.086 0.059
H -0.713 -2.565 1.276
C 4.739 -0.368 -1.797

**C=C/C=C(/Br)C(=O)c1cccs1, C9H7BrOS**

Rotational constants (GHz): 0.763, 0.427, 0.320

19
C=C/C=C(/Br)C(=O)c1cccs1
H 1.920 2.852 3.075
C -1.076 0.092 0.989
S 1.017 -2.603 -1.327
C -0.111 -0.980 0.576
H 1.175 -2.905 -3.731
H -0.402 -0.845 -4.135
H 1.407 0.794 1.865
C 0.724 -2.284 -2.975
C 0.624 1.502 2.100
C 0.013 -1.291 -0.850
H 0.138 3.339 3.024
H -1.507 1.894 1.947
C -0.515 -0.635 -1.938
C 0.910 2.626 2.769
Br -2.885 -0.211 0.529
C -0.103 -1.207 -3.164
H -1.168 0.219 -1.853
O 0.570 -1.541 1.414
C -0.731 1.185 1.684

**C=C/C=C(/C#CC)C(=O)C(=C)C, C11H12O**

Rotational constants (GHz): 0.908, 0.714, 0.454

24
C=C/C=C(/C#CC)C(=O)C(=C)C
C 0.063 0.425 1.460
H -2.007 -1.860 -2.564
H 0.559 0.418 4.639
O -1.522 0.574 -1.616
C -0.834 -1.523 -0.809
H 2.716 3.399 -1.472
C -1.983 -2.167 -1.520
H 0.984 -1.712 0.255
H -2.929 -1.855 -1.079
H -0.039 -1.192 4.238
H 2.198 3.173 -3.233
H 0.531 1.526 -2.542
C 1.170 1.998 -1.808
H 0.174 -3.290 -0.264
C 1.002 1.633 -0.417
C 0.163 -2.209 -0.239
H -1.907 -3.251 -1.465
C 0.140 0.709 0.065
C 2.078 2.905 -2.194
C -0.181 -0.128 4.058
C -0.803 -0.034 -0.845
H -1.170 0.148 4.419
C -0.049 0.175 2.638
H 1.645 2.137 0.295